**Calculated isomers (gas phase, 298.15 K)**

C8H12O3 (±0.2 kcal/mol)

| isomer | relative enthalpy (kcal/mol) |
| --- | --- |
| CC#CC[C@H](O)[C@@H](O)[C@@H]1CO1 | 0.5 |
| CC#CC[C@H](O)[C@H](O)[C@H]1CO1 | 0.4 |
| CC#CC[C@H](O)[C@H](O)[C@@H]1CO1 | 0.4 |
| CC#CC[C@H](O)[C@@H](O)[C@H]1CO1 | 0.0 |

C8H10O3 (±0.2 kcal/mol)

| isomer | relative enthalpy (kcal/mol) |
| --- | --- |
| CC#CCOC(=O)/C=C\CO | 0.6 |
| CC#CCOC(=O)/C=C/CO | 0.0 |

C18H31N3OS (±0.3 kcal/mol)

| isomer | relative enthalpy (kcal/mol) |
| --- | --- |
| CN1SCCC[C@H]2CC[C@@H](C(=O)N[C@@]34CC[C@H]3CCNC4)C[C@H]21 | 10.3 |
| CN1SCCC[C@H]2CC[C@H](C(=O)N[C@]34CC[C@@H]3CCNC4)C[C@H]21 | 7.2 |
| CN1SCCC[C@H]2CC[C@@H](C(=O)N[C@]34CC[C@H]3CCNC4)C[C@@H]21 | 1.7 |
| CN1SCCC[C@H]2CC[C@@H](C(=O)N[C@]34CC[C@H]3CCNC4)C[C@H]21 | 0.0 |

C7H13BO4 (±0.2 kcal/mol)

| isomer | relative enthalpy (kcal/mol) |
| --- | --- |
| CC(=O)[C@H]1C[C@H](O)C[C@H]1B(O)O | 3.9 |
| CC(=O)[C@H]1C[C@@H](O)C[C@H]1B(O)O | 3.4 |
| CC(=O)[C@H]1C[C@H](O)C[C@@H]1B(O)O | 3.4 |
| CC(=O)[C@H]1C[C@@H](O)C[C@@H]1B(O)O | 0.0 |

C8H13BrO2 (±0.2 kcal/mol)

| isomer | relative enthalpy (kcal/mol) |
| --- | --- |
| CC(C)(C)[C@H]1C(=O)OC[C@H]1Br | 2.3 |
| CC(C)(C)[C@H]1C(=O)OC[C@@H]1Br | 0.0 |

C15H24N4O5 (±0.3 kcal/mol)

| isomer | relative enthalpy (kcal/mol) |
| --- | --- |
| CC(=O)N[C@H](C)[C@H]1CN[C@H]2N[C@@H]3C[C@H](C(=O)O)N[C@H]3C[C@@]21C(=O)O | 6.3 |
| CC(=O)N[C@H](C)[C@H]1CN[C@H]2N[C@H]3C[C@H](C(=O)O)N[C@@H]3C[C@@]21C(=O)O | 1.7 |
| CC(=O)N[C@H](C)[C@H]1CN[C@H]2N[C@@H]3C[C@H](C(=O)O)N[C@@H]3C[C@@]21C(=O)O | 1.3 |
| CC(=O)N[C@H](C)[C@H]1CN[C@@H]2N[C@H]3C[C@@H](C(=O)O)N[C@H]3C[C@@]21C(=O)O | 0.0 |

C5H3FN2O (±0.4 kcal/mol)

| isomer | relative enthalpy (kcal/mol) |
| --- | --- |
| N#Cc1cc(CF)on1 | 41.9 |
| O=Cc1ccc(F)nn1 | 24.6 |
| O=Cc1ncc(F)cn1 | 12.2 |
| O=Cc1cnc(F)cn1 | 6.7 |
| O=Cc1cnc(F)nc1 | 0.7 |
| O=Cc1ccnc(F)n1 | 0.0 |

C7H12O4 (±0.5 kcal/mol)

| isomer | relative enthalpy (kcal/mol) |
| --- | --- |
| COCOC(=O)/C=C/CCO | 24.5 |
| C=CCC(OC)(OC)C(=O)O | 23.7 |
| CC(=O)O/C=C(\O)CCCO | 10.3 |
| O=C(O)C/C=C(\O)CCCO | 0.0 |